**Bond strengths, calculated (isolated molecules, 298.15 K, ±0.4 kcal/mol)**

**CC(Cl)N=O**

bond  radicals formed      bond dissociation enthalpy (kcal/mol)
C-H   [CH2]C(Cl)N=O + [H]  100.6
C-H   C[C](Cl)N=O + [H]    70.6
C-C   [CH3] + O=N[CH]Cl    62.0
C-Cl  C[CH]N=O + [Cl]      52.1
C-N   C[CH]Cl + [N]=O      35.8

**C=CCON=O**

bond  radicals formed     bond dissociation enthalpy (kcal/mol)
C-H   [CH]=CCON=O + [H]   111.8
C-H   C=[C]CON=O + [H]    109.2
C-C   [CH]=C + [CH2]ON=O  97.9
C-H   C=C[CH]ON=O + [H]   82.4
C-O   [CH2]C=C + [O]N=O   44.7
N-O   C=CC[O] + [N]=O     41.8